## Bond lengths and angles, computed (isolated molecules, atoms numbered as in the SMILES, hydrogens last)

### C[C@H]1N[C@@H]1S

| bond | length (Å) |
| --- | --- |
| C1-C2 | 1.499 |
| C2-N3 | 1.471 |
| N3-C4 | 1.467 |
| C4-S5 | 1.778 |
| C4-C2 | 1.478 |

| angle | value (degrees) |
| --- | --- |
| C1-C2-N3 | 116.5 |
| C1-C2-C4 | 121.4 |
| N3-C2-C4 | 59.7 |
| C2-N3-C4 | 60.4 |
| N3-C4-S5 | 120.6 |
| N3-C4-C2 | 59.9 |
| S5-C4-C2 | 116.8 |

### CC(=O)C(=S)Cc1ccc(Cl)cc1

| bond | length (Å) |
| --- | --- |
| C1-C2 | 1.500 |
| C2=O3 | 1.213 |
| C2-C4 | 1.521 |
| C4=S5 | 1.621 |
| C4-C6 | 1.505 |
| C6-C7 | 1.513 |
| C7:C8 | 1.394 |
| C8:C9 | 1.389 |
| C9:C10 | 1.389 |
| C10-Cl11 | 1.731 |
| C10:C12 | 1.388 |
| C12:C13 | 1.390 |
| C13:C7 | 1.393 |

| angle | value (degrees) |
| --- | --- |
| C1-C2-O3 | 122.5 |
| C1-C2-C4 | 119.2 |
| O3-C2-C4 | 118.3 |
| C2-C4-S5 | 121.4 |
| C2-C4-C6 | 115.0 |
| S5-C4-C6 | 123.6 |
| C4-C6-C7 | 109.4 |
| C6-C7-C8 | 119.8 |
| C6-C7-C13 | 121.2 |
| C8-C7-C13 | 119.0 |
| C7-C8-C9 | 120.9 |
| C8-C9-C10 | 119.0 |
| C9-C10-Cl11 | 119.4 |
| C9-C10-C12 | 121.1 |